Vibrations, calculated (isolated molecules, harmonic)

O=C(Nc1ccccc1)[C@@H]1CCOCO1, C11H13NO3

Vibrational wavenumbers, cm⁻¹: 30, 36, 69, 87, 142, 213, 229, 266, 278, 342, 372, 414, 426, 491, 500, 520, 555, 625, 640, 655, 690, 706, 768, 786, 849, 862, 868, 902, 923, 948, 986, 996, 1006, 1016, 1033, 1052, 1065, 1100, 1109, 1120, 1158, 1173, 1199, 1217, 1236, 1262, 1274, 1281, 1312, 1341, 1343, 1357, 1375, 1392, 1404, 1443, 1478, 1481, 1508, 1523, 1535, 1587, 1647, 1654, 1752, 2966, 2996, 3007, 3060, 3123, 3129, 3156, 3171, 3187, 3196, 3210, 3253, 3595
Zero-point energy: 145.3 kcal/mol
Entropy at 298.15 K (vibrations below 60 cm^-1 counted as 60): 467.9 J/(mol K)
Rotational constants (GHz): 1.717, 0.277, 0.250

CCC(=O)C[C@@H](O)C(N)=O, C6H11NO3

Vibrational wavenumbers, cm⁻¹: 26, 56, 68, 100, 168, 206, 268, 274, 340, 342, 359, 444, 475, 524, 527, 608, 669, 707, 741, 756, 812, 890, 911, 1001, 1031, 1067, 1084, 1101, 1132, 1153, 1224, 1281, 1298, 1319, 1367, 1408, 1413, 1424, 1448, 1458, 1464, 1502, 1509, 1607, 1749, 1759, 3029, 3055, 3057, 3066, 3071, 3129, 3134, 3139, 3603, 3694, 3744
Zero-point energy: 109.8 kcal/mol
Entropy at 298.15 K (vibrations below 60 cm^-1 counted as 60): 435.2 J/(mol K)
Rotational constants (GHz): 2.178, 0.864, 0.780

FCc1cccc(/C=C/C(F)F)c1, C10H9F3

Vibrational wavenumbers, cm⁻¹: 20, 23, 70, 75, 93, 191, 196, 256, 267, 346, 409, 420, 451, 514, 564, 595, 612, 625, 702, 764, 789, 861, 904, 926, 978, 990, 996, 1016, 1050, 1075, 1081, 1101, 1118, 1170, 1184, 1189, 1258, 1278, 1283, 1314, 1343, 1353, 1371, 1416, 1429, 1487, 1511, 1522, 1634, 1661, 1718, 3051, 3099, 3100, 3142, 3171, 3180, 3188, 3204, 3214
Zero-point energy: 105.1 kcal/mol
Entropy at 298.15 K (vibrations below 60 cm^-1 counted as 60): 463.1 J/(mol K)
Rotational constants (GHz): 1.278, 0.350, 0.289

C=C(C)C(=O)C(=O)N(C)C, C7H11NO2

Vibrational wavenumbers, cm⁻¹: 38, 56, 79, 97, 127, 163, 195, 202, 239, 306, 329, 354, 392, 419, 449, 634, 635, 682, 768, 832, 898, 960, 967, 1015, 1071, 1074, 1090, 1131, 1179, 1217, 1309, 1364, 1417, 1439, 1453, 1461, 1481, 1484, 1494, 1499, 1509, 1512, 1557, 1682, 1708, 1722, 3033, 3038, 3049, 3097, 3102, 3117, 3141, 3154, 3165, 3171, 3248
Zero-point energy: 108.7 kcal/mol
Entropy at 298.15 K (vibrations below 60 cm^-1 counted as 60): 449.2 J/(mol K)
Rotational constants (GHz): 2.347, 0.902, 0.790

CC(=O)c1cnc([P@@](C)CCCO)cn1, C10H15N2O2P

Vibrational wavenumbers, cm⁻¹: 17, 29, 43, 56, 76, 120, 132, 138, 140, 176, 204, 210, 245, 267, 279, 309, 327, 358, 401, 457, 477, 488, 516, 607, 621, 645, 715, 726, 763, 794, 820, 892, 900, 914, 922, 945, 967, 981, 1034, 1045, 1046, 1090, 1106, 1107, 1158, 1166, 1194, 1225, 1266, 1282, 1292, 1312, 1318, 1336, 1347, 1389, 1405, 1454, 1464, 1465, 1470, 1474, 1479, 1484, 1490, 1527, 1557, 1602, 1757, 3002, 3027, 3033, 3036, 3047, 3058, 3078, 3100, 3129, 3129, 3133, 3172, 3183, 3203, 3860
Zero-point energy: 151.8 kcal/mol
Entropy at 298.15 K (vibrations below 60 cm^-1 counted as 60): 552.3 J/(mol K)
Rotational constants (GHz): 0.921, 0.246, 0.221

ON1CCO[C@@H](c2ccccc2)C1, C10H13NO2

Vibrational wavenumbers, cm⁻¹: 21, 77, 106, 184, 234, 256, 280, 301, 340, 398, 409, 424, 467, 510, 540, 600, 627, 650, 710, 769, 836, 849, 861, 906, 931, 935, 990, 1004, 1006, 1017, 1021, 1049, 1076, 1094, 1107, 1136, 1149, 1173, 1196, 1205, 1233, 1247, 1270, 1299, 1316, 1332, 1354, 1369, 1372, 1385, 1409, 1417, 1488, 1490, 1501, 1510, 1535, 1635, 1657, 2988, 2999, 3001, 3011, 3103, 3108, 3122, 3169, 3183, 3193, 3203, 3210, 3828
Zero-point energy: 137.8 kcal/mol
Entropy at 298.15 K (vibrations below 60 cm^-1 counted as 60): 431.7 J/(mol K)
Rotational constants (GHz): 1.879, 0.438, 0.403